## Computed isomers (gas phase, 298.15 K)

### C6H15ClSSi (±1.7 kJ/mol)

isomer	ΔH relative to the lowest isomer listed (kJ/mol)
CS[C@@H](Cl)C[Si](C)(C)C	5
C[Si](C)(C)CSCCCl	7
C[Si](C)(C)[C@@H](Cl)CCS	0

### C10H21ClFPSi (±1 kJ/mol)

isomer	ΔH relative to the lowest isomer listed (kJ/mol)
CP(C)[C@@H]1[C@H](Cl)CC[C@]1(F)[Si](C)(C)C	9
CP(C)[C@@H]1[C@@H](Cl)CC[C@]1(F)[Si](C)(C)C	12
CP(C)[C@@H]1[C@@H](Cl)CC[C@@]1(F)[Si](C)(C)C	0
CP(C)[C@@H]1[C@H](Cl)CC[C@@]1(F)[Si](C)(C)C	21

### C12H19ClO2Si (±1.1 kJ/mol)

isomer	ΔH relative to the lowest isomer listed (kJ/mol)
C[Si](C)(C)[C@@H](O)[C@@H](O)Cc1ccc(Cl)cc1	0
C[Si](C)(C)[C@@H](O)[C@H](O)Cc1ccc(Cl)cc1	0

### C12H23NO (±1 kJ/mol)

isomer	ΔH relative to the lowest isomer listed (kJ/mol)
CC[C@@]12CCCC[C@@]1(N(C)C)CCO2	27
CC[C@@]12CCCC[C@]1(N(C)C)CCO2	0

### C7H14OSi (±0.8 kJ/mol)

isomer	ΔH relative to the lowest isomer listed (kJ/mol)
CC(C)/C=C\[C@@H]([SiH3])C=O	2
CC(C)/C=C/[C@@H]([SiH3])C=O	0

### C7H7NO2 (±0.8 kJ/mol)

isomer	ΔH relative to the lowest isomer listed (kJ/mol)
C#CC/C=C\C=N/C(=O)O	20
C#CC/C=C/C=N/C(=O)O	0
C#CC/C=C\C=N\C(=O)O	12
C#CC/C=C/C=N\C(=O)O	7